**Reaction enthalpies from bond strengths (calculated, isolated molecules, 298.15 K, bond dissociation enthalpies in kJ/mol, ±2 kJ/mol)**

C1=CC(C2CC2)CCC1 + ammonia, N -> NC1CCC=CC1C1CC1 + hydrogen, [H][H]: ΔH 65 kJ/mol
  broken: C-H in C1=CC(C2CC2)CCC1 415, N-H in ammonia, N 449
  formed: C-N in NC1CCC=CC1C1CC1 364, H-H in hydrogen, [H][H] 435

CC(=O)COC(=O)C(N)N(C)C + bromine, BrBr -> CN(C)C(N)C(=O)OCBr + CC(=O)Br: ΔH -41 kJ/mol
  broken: C-C in CC(=O)COC(=O)C(N)N(C)C 340, Br-Br in bromine, BrBr 192
  formed: C-Br in CN(C)C(N)C(=O)OCBr 283, C-Br in CC(=O)Br 290

O=C(CO)NC[N+](=O)[O-] + ammonia, N -> NC[N+](=O)[O-] + NC(=O)CO: ΔH 10 kJ/mol
  broken: C-N in O=C(CO)NC[N+](=O)[O-] 406, N-H in ammonia, N 449
  formed: C-N in NC[N+](=O)[O-] 372, N-H in NC(=O)CO 473

CN(C)c1c[nH]c(C2CC2)n1 + chlorine, ClCl -> hydrogen chloride, Cl + CN(CCl)c1c[nH]c(C2CC2)n1: ΔH -145 kJ/mol
  broken: H-C in CN(C)c1c[nH]c(C2CC2)n1 382, Cl-Cl in chlorine, ClCl 242
  formed: H-Cl in hydrogen chloride, Cl 431, C-Cl in CN(CCl)c1c[nH]c(C2CC2)n1 338